Conformers, computed (isolated molecules, atoms numbered as in the SMILES, hydrogens last, ±0.1 kcal/mol)

**COC(=O)/C(=N\O)c1ccc(C(=O)N(CO)c2cnsn2)nn1**

| conformer | shape | energy above the lowest (kcal/mol) |
| --- | --- | --- |
| 1 | C1-O2-C3-O4 2°; O2-C3-C5-N6 -91°; C5-N6-O7-H27 -179°; C3-C5-C8-C9 174°; C10-C11-C12-O13 -35°; hydrogen bond O16-H···N21 2.24 Å | 0.00 |
| 2 | C1-O2-C3-O4 2°; O2-C3-C5-N6 -91°; C5-N6-O7-H27 -180°; C3-C5-C8-C9 175°; C10-C11-C12-O13 28°; hydrogen bond O16-H···O13 2.29 Å | 0.95 |
| 3 | C1-O2-C3-O4 2°; O2-C3-C5-N6 -92°; C5-N6-O7-H27 -179°; C3-C5-C8-C9 176°; C10-C11-C12-O13 27°; hydrogen bond O16-H···O13 2.26 Å | 1.33 |
| 4 | C1-O2-C3-O4 -2°; O2-C3-C5-N6 92°; C5-N6-O7-H27 179°; C3-C5-C8-C9 -176°; C10-C11-C12-O13 -33°; hydrogen bond O16-H···N21 2.23 Å | 1.93 |
| 5 | C1-O2-C3-O4 2°; O2-C3-C5-N6 -91°; C5-N6-O7-H27 -179°; C3-C5-C8-C9 174°; C10-C11-C12-O13 -32°; hydrogen bond O16-H···N21 2.23 Å | 2.03 |

**N#C[C@H](Cl)Cc1ccco1**

| conformer | shape | energy above the lowest (kcal/mol) |
| --- | --- | --- |
| 1 | C2-C3-C5-C6 -64°; C3-C5-C6-C7 107° | 0.00 |
| 2 | C2-C3-C5-C6 -176°; C3-C5-C6-C7 -117° | 0.16 |
| 3 | C2-C3-C5-C6 -62°; C3-C5-C6-C7 -91° | 1.12 |
| 4 | C2-C3-C5-C6 62°; C3-C5-C6-C7 -79° | 1.31 |
| 5 | C2-C3-C5-C6 -176°; C3-C5-C6-C7 83° | 1.52 |

**OCc1ccc(NCc2cnc[nH]2)cc1**

| conformer | shape | energy above the lowest (kcal/mol) |
| --- | --- | --- |
| 1 | H16-O1-C2-C3 -51°; O1-C2-C3-C4 -64°; C5-C6-N7-C8 161°; C6-N7-C8-C9 80°; N7-C8-C9-C10 -152° | 0.00 |
| 2 | H16-O1-C2-C3 -52°; O1-C2-C3-C4 133°; C5-C6-N7-C8 162°; C6-N7-C8-C9 80°; N7-C8-C9-C10 -153° | 0.28 |
| 3 | H16-O1-C2-C3 51°; O1-C2-C3-C4 -123°; C5-C6-N7-C8 -18°; C6-N7-C8-C9 -177°; N7-C8-C9-C10 124° | 0.48 |
| 4 | H16-O1-C2-C3 -174°; O1-C2-C3-C4 33°; C5-C6-N7-C8 -162°; C6-N7-C8-C9 -80°; N7-C8-C9-C10 155° | 1.20 |
| 5 | H16-O1-C2-C3 175°; O1-C2-C3-C4 102°; C5-C6-N7-C8 -30°; C6-N7-C8-C9 -70°; N7-C8-C9-C10 -121° | 1.22 |

**CO[C@H](O)C(=O)OCCN**

| conformer | shape | energy above the lowest (kcal/mol) |
| --- | --- | --- |
| 1 | C1-O2-C3-O4 -67°; O2-C3-O4-H15 -82°; O2-C3-C5-O6 98°; C3-C5-O7-C8 177°; C5-O7-C8-C9 103°; hydrogen bond O4-H···O6 2.19 Å | 0.00 |
| 2 | C1-O2-C3-O4 -67°; O2-C3-O4-H15 -85°; O2-C3-C5-O6 100°; C3-C5-O7-C8 177°; C5-O7-C8-C9 85°; hydrogen bond O4-H···O6 2.17 Å | 0.29 |
| 3 | C1-O2-C3-O4 -67°; O2-C3-O4-H15 -86°; O2-C3-C5-O6 101°; C3-C5-O7-C8 176°; C5-O7-C8-C9 179°; hydrogen bond O4-H···O6 2.16 Å | 0.62 |
| 4 | C1-O2-C3-O4 61°; O2-C3-O4-H15 -110°; O2-C3-C5-O6 114°; C3-C5-O7-C8 177°; C5-O7-C8-C9 -82°; hydrogen bond O4-H···O6 2.05 Å | 1.40 |
| 5 | C1-O2-C3-O4 -70°; O2-C3-O4-H15 -69°; O2-C3-C5-O6 -98°; C3-C5-O7-C8 -177°; C5-O7-C8-C9 83° | 1.91 |

**CN(C)CC=C=O**

| conformer | shape | energy above the lowest (kcal/mol) |
| --- | --- | --- |
| 1 | C1-N2-C4-C5 -65°; N2-C4-C5-C6 104° | 0.00 |
| 2 | C1-N2-C4-C5 171°; N2-C4-C5-C6 117° | 0.08 |
| 3 | C1-N2-C4-C5 63°; N2-C4-C5-C6 91° | 1.16 |

**CC(=O)NCOC(=O)c1cccc(C(C)=O)c1**

| conformer | shape | energy above the lowest (kcal/mol) |
| --- | --- | --- |
| 1 | C1-C2-N4-C5 172°; C2-N4-C5-O6 -86°; N4-C5-O6-C7 -70°; C5-O6-C7-O8 0°; O6-C7-C9-C10 172° | 0.00 |
| 2 | C1-C2-N4-C5 174°; C2-N4-C5-O6 -90°; N4-C5-O6-C7 -69°; C5-O6-C7-O8 1°; O6-C7-C9-C10 -2° | 0.77 |
| 3 | C1-C2-N4-C5 172°; C2-N4-C5-O6 -90°; N4-C5-O6-C7 -68°; C5-O6-C7-O8 2°; O6-C7-C9-C10 -176° | 0.86 |
| 4 | C1-C2-N4-C5 -14°; C2-N4-C5-O6 -76°; N4-C5-O6-C7 -72°; C5-O6-C7-O8 -1°; O6-C7-C9-C10 1° | 2.26 |
| 5 | C1-C2-N4-C5 -172°; C2-N4-C5-O6 83°; N4-C5-O6-C7 177°; C5-O6-C7-O8 -2°; O6-C7-C9-C10 -4° | 2.80 |